Calculated conformers of O=C(c1cc[nH]n1)N(C1CCC1)[C@@H](O)[C@H]1CCCc2ccnnc21 (gas phase, atoms numbered as in the SMILES, hydrogens last, machine-learned potential, ±0.4 kJ/mol)

conformer	shape	energy above the lowest (kJ/mol)
1	O1-C2-C3-C4 -24°; O1-C2-N8-C9 -7°; C2-N8-C9-C10 -52°; C2-N8-C13-O14 133°; N8-C13-O14-H36 168°; hydrogen bond O14-H···N23 1.88 Å	0.0
2	O1-C2-C3-C4 37°; O1-C2-N8-C9 -169°; C2-N8-C9-C10 144°; C2-N8-C13-O14 129°; N8-C13-O14-H36 156°; hydrogen bond O14-H···N23 1.91 Å	6.3
3	O1-C2-C3-C4 -111°; O1-C2-N8-C9 8°; C2-N8-C9-C10 -124°; C2-N8-C13-O14 -74°; N8-C13-O14-H36 180°; hydrogen bond O14-H···N23 1.90 Å	10.3
4	O1-C2-C3-C4 24°; O1-C2-N8-C9 8°; C2-N8-C9-C10 157°; C2-N8-C13-O14 -83°; N8-C13-O14-H36 66°; hydrogen bond O14-H···N7 1.87 Å	11.0
5	O1-C2-C3-C4 30°; O1-C2-N8-C9 -162°; C2-N8-C9-C10 144°; C2-N8-C13-O14 -64°; N8-C13-O14-H36 70°; hydrogen bond O14-H···O1 2.17 Å	12.3